## Calculated bonds broken and formed (isolated molecules, 298.15 K, bond dissociation enthalpies in kcal/mol, from a machine-learned potential, ±0.5 kcal/mol)

N#CCCC(F)CC=O + Br -> O=CCC(F)Br + CCC#N: ΔH 7.7 kcal/mol
  broken: C-C in N#CCCC(F)CC=O 93.0, Br-H in Br 87.2
  formed: C-Br in O=CCC(F)Br 69.6, C-H in CCC#N 102.9